Geometry (calculated, isolated molecules, Å, at the energy minimum)

C[P@@](CBr)[C@@]1(Br)SCC[C@@H]1N, C6H12Br2NPS

23
C6H12Br2NPS
S 1.4970 -0.2979 -1.4753
P -0.8735 1.3109 -0.7520
H -2.9418 0.0596 -0.1734
Br -0.9148 -1.9019 -0.3210
H -2.1418 1.5950 -2.7669
H -2.2808 0.9729 1.2125
H 0.2998 0.0806 3.0352
N -0.1440 -0.1636 2.1599
H 2.6280 -0.8623 1.9358
H 1.2045 0.9674 1.0880
C 1.9890 -1.0246 1.0676
H -0.4761 -1.1175 2.2370
H -0.5430 0.9342 -3.1220
H 3.2727 -1.6639 -0.5841
H 3.4579 0.0384 -0.1288
Br -3.6728 2.4364 -0.2524
C 0.1394 -0.1894 -0.3067
C 0.8094 -0.0536 1.0727
H 1.6086 -2.0455 1.1057
H -1.8238 -0.1343 -2.4962
C 2.7492 -0.7811 -0.2275
C -1.3962 0.8673 -2.4492
C -2.4470 0.9731 0.1412

Rotational constants (GHz): 0.803, 0.254, 0.245

O=C(Cc1cscn1)c1cccc2c1NCC2, C13H12N2OS

29
C13H12N2OS
H -2.4915 -1.4864 -2.1437
C -0.1104 1.1534 0.8760
C -0.9014 3.0606 1.9055
C -0.7466 -2.6069 -1.4134
S -1.0236 -2.3495 -3.9113
H -1.8006 -3.0814 0.3932
H -2.0441 1.2511 1.5141
H 1.5015 -1.6249 -0.1951
H 3.0823 2.2779 0.5633
N 0.3393 -3.2612 -1.9473
C 1.3436 -0.6032 0.1218
H 1.0576 -3.6474 -3.8833
C 0.9873 2.0338 0.9071
O -2.2069 -0.7226 0.9007
C -1.0993 -1.0981 0.5334
H -0.8261 2.9095 2.9869
H 3.3971 -0.0857 -0.1488
H -0.0397 -2.9852 0.5414
C 2.2387 1.6003 0.5432
C -1.5917 -2.0482 -2.3298
H -1.6426 3.8318 1.7119
C 0.4790 3.3941 1.3150
C 2.4175 0.2644 0.1414
C 0.0494 -0.1868 0.4988
H 0.3709 4.0291 0.4332
H 1.1228 3.9062 2.0261
C -0.9145 -2.5347 0.0768
C 0.3089 -3.2019 -3.2480
N -1.2569 1.8121 1.2307

Rotational constants (GHz): 0.857, 0.251, 0.229

C#C/C=C/Cc1ccccc1, C11H10

21
C11H10
C 0.3588 0.1141 2.0123
C 1.2315 -0.4762 -1.1779
H -0.6201 -0.4858 -4.0172
C -0.1471 1.2630 1.5472
C -0.9904 -1.2673 -0.7397
H 2.2260 -0.2319 -0.8267
H 0.0676 -1.9455 1.6088
H 1.6837 -1.3724 1.2887
C -0.3682 -0.6152 -2.9743
C -1.3182 -1.0974 -2.0805
C 0.9088 -0.3047 -2.5196
H 0.6000 0.0400 3.0665
H 1.6532 0.0681 -3.2089
C -0.3838 2.3972 2.3782
C 0.2873 -0.9608 -0.2740
H -0.3964 1.3635 0.4982
H -1.7327 -1.6416 -0.0462
C 0.6280 -1.1095 1.1820
C -0.5960 3.3755 3.0541
H -0.7798 4.2305 3.6555
H -2.3121 -1.3436 -2.4265

Rotational constants (GHz): 2.243, 0.578, 0.548

CS[C@@H]1CC(=O)N(C(F)(F)F)C1, C6H8F3NOS

20
C6H8F3NOS
H 1.6906 -0.1296 -0.1722
C 0.4255 1.2940 -1.1720
O -0.9862 0.4999 -2.9999
F -3.1413 -0.8009 -1.1379
C 1.8441 0.4059 2.6272
H -0.1229 -1.2896 0.8706
F -1.9409 -2.0717 -2.3845
H -0.1265 2.1977 -0.9014
H 1.2464 1.5783 -1.8229
C -1.9873 -1.4757 -1.2073
C 0.8417 0.5124 0.0688
H 2.6529 -0.2052 2.2314
N -0.8640 -0.6492 -0.9944
F -2.0279 -2.4144 -0.2583
C -0.5460 0.3771 -1.8887
H -1.1199 0.1809 0.9429
S 1.3065 1.6170 1.4070
H 2.2126 0.9672 3.4819
C -0.3785 -0.3681 0.3571
H 1.0213 -0.2261 2.9527

Rotational constants (GHz): 1.549, 0.473, 0.396